Bonds broken and formed (calculated, gas phase, 298.15 K, bond dissociation enthalpies in kcal/mol, from a machine-learned potential, ±0.5 kcal/mol):

FC(F)C12CCC1SC2 + [H][H] -> C1CC2SCC12 + FCF
Broken: C-C in FC(F)C12CCC1SC2 98.9, H-H in [H][H] 104.1
Formed: C-H in C1CC2SCC12 101.7, C-H in FCF 101.6
ΔH = 203.0 - 203.3 = -0.3 kcal/mol

FC(F)C1CCON1 + F -> FC(F)F + C1CNOC1
Broken: C-C in FC(F)C1CCON1 90.5, F-H in F 136.3
Formed: C-F in FC(F)F 127.5, C-H in C1CNOC1 93.7
ΔH = 226.8 - 221.2 = 5.6 kcal/mol